Computed electron affinities of radicals (isolated molecules, 298.15 K, from a machine-learned potential, ±0.02 eV):

radical: anion, electron affinity (eV)
N[C](F)C(=O)OCF: N[C-](F)C(=O)OCF, 1.510
CS(=O)(=O)[C]1CCCC(C=[N+]=[N-])C1: CS(=O)(=O)[C-]1CCCC(C=[N+]=[N-])C1, 2.075
[CH2]C(=O)CC(=O)OC(C)C: [CH2-]C(=O)CC(=O)OC(C)C, 2.124
[S]Cc1ccco1: [S-]Cc1ccco1, 2.201
[CH2]S(=O)(=O)C1CCCC(C=[N+]=[N-])C1: [CH2-]S(=O)(=O)C1CCCC(C=[N+]=[N-])C1, 2.436
[CH2]S(=O)(=O)c1cocc1-c1ccccc1: [CH2-]S(=O)(=O)c1cocc1-c1ccccc1, 2.504
CC(=O)[CH]C(=O)OC(C)C: CC(=O)[CH-]C(=O)OC(C)C, 2.870